# Tautomers (calculated, gas phase, 298.15 K, ±0.4 kcal/mol)

tautomer A: tautomer B, ΔH (A to B) (kcal/mol), ΔG (A to B) (kcal/mol)
CSC1C=C(O)N(N)C1: CSC1CC(=O)N(N)C1, -21.7, -22.8
N=c1cnc(N)c[nH]1: Nc1cnc(N)cn1, -18.3, -17.9
CC(O)=CN=C=S: CC(=O)CN=C=S, -3.4, -4.4
C=C(O)CN=C=S: CC(=O)CN=C=S, -11.2, -11.9
OC(O)=C1CSC(F)S1: O=C(O)C1CSC(F)S1, -21.3, -21.0
N=C(O)CC[SiH3]: NC(=O)CC[SiH3], -12.0, -11.7
NC(O)=CC[SiH3]: NC(=O)CC[SiH3], -22.7, -22.4
O=C1C=CCC=C1O: O=C1C=CC=CC1O, 10.5, 10.3
O=C1CC=CC=C1O: O=C1C=CC=CC1O, 9.0, 9.1
O=C1C=CCCC1=O: O=C1C=CC=CC1O, 3.4, 3.9
O=C1CC=CCC1=O: O=C1C=CC=CC1O, -0.3, 0.4
COC(O)=NCCO: COC(=O)NCCO, -18.6, -19.2
NCN=c1nn[nH][nH]1: NCNc1nn[nH]n1, -29.2, -29.8
NCNc1nnn[nH]1: NCNc1nn[nH]n1, -0.4, -0.8
NCN=c1[nH]nn[nH]1: NCNc1nn[nH]n1, -11.5, -11.6
COC(O)C(=O)C1CC1: COC(=O)C(O)C1CC1, -11.4, -11.2
COC(O)C(O)=C1CC1: COC(=O)C(O)C1CC1, -35.8, -35.2
COC(O)=C(O)C1CC1: COC(=O)C(O)C1CC1, -27.4, -27.0
CC#CC=C(O)O: CC#CCC(=O)O, -16.4, -16.6
[O-][N+](O)=COCC1CC1: O=[N+]([O-])COCC1CC1, -13.0, -12.8